# Tautomers (calculated, isolated molecules, 298.15 K, ±0.3 to 0.6 kcal/mol)

| tautomer A | tautomer B | ΔH (A to B) (kcal/mol) | ΔG (A to B) (kcal/mol) |
| --- | --- | --- | --- |
| COC(=O)C1CN1c1ccc(C)cc1 | COC(O)=C1CN1c1ccc(C)cc1 | 38.3 | 38.0 |
| COC(=O)C1CN1c1ccc(Cl)cc1 | COC(O)=C1CN1c1ccc(Cl)cc1 | 37.8 | 37.4 |
| CSN1CC1C(C)=O | C=C(O)C1CN1SC | 9.3 | 10.4 |
| CSN1CC1C(C)=O | CSN1CC1=C(C)O | 19.6 | 19.6 |
| N#CCN1CC1C(N)=O | N#CCN1CC1C(=N)O | 13.4 | 13.5 |
| N#CCN1CC1C(N)=O | N#CCN1CC1=C(N)O | 36.9 | 36.3 |
| N#Cc1ccc(C2CN2C(N)=O)cc1 | N#Cc1ccc(C2CN2C(=N)O)cc1 | 16.1 | 16.3 |
| NC(=O)N1CC1 | N=C(O)N1CC1 | 16.6 | 17.1 |